Effects of one substituent (computed, gas phase, 298.15 K, ±0.02 eV)

**Bond dissociation enthalpy**

substituent: molecule, product, bond dissociation enthalpy (eV)
H: CCB(O)O, C[CH]B(O)O + [H], 4.061
2-hydroxyethyl: OCCCCB(O)O, OCCC[CH]B(O)O + [H], 4.183
methoxymethyl: COCCCB(O)O, COCC[CH]B(O)O + [H], 4.130
methylsulfinyl: CS(=O)CCB(O)O, CS(=O)C[CH]B(O)O + [H], 4.086
bromo: OB(O)CCBr, OB(O)[CH]CBr + [H], 4.101

carboxy: CSC(CN)CC(=O)O, [CH2]C(CC(=O)O)SC + [NH2], 3.739
ethyl: CCCC(CN)SC, [CH2]C(CCC)SC + [NH2], 3.711
methylsulfonyl: CSC(CN)CS(C)(=O)=O, [CH2]C(CS(C)(=O)=O)SC + [NH2], 3.751
mercapto: CSC(CN)CS, [CH2]C(CS)SC + [NH2], 3.710
H: CSC(C)CN, [CH2]C(C)SC + [NH2], 3.696

**Proton affinity**

substituent: molecule, product, proton affinity (eV)
carboxy: O=C(O)CC(=O)CCO, O=C(O)CC(=O)CC[OH2+], 8.834
methylsulfonyl: CS(=O)(=O)CC(=O)CCO, CS(=O)(=O)CC(=O)CC[OH2+], 8.814
cyanomethyl: N#CCCC(=O)CCO, N#CCCC(=O)CC[OH2+], 8.700
formyl: O=CCC(=O)CCO, O=CCC(=O)CC[OH2+], 8.747
dihydroxyboryl: O=C(CCO)CB(O)O, O=C(CC[OH2+])CB(O)O, 8.761